Enthalpies of homolysis (computed, isolated molecules, 298.15 K, from a machine-learned potential, ±2 kJ/mol):

O=S(=O)(O)OCCF:

bond,radicals formed,enthalpy of homolysis (kJ/mol)
O-S,O=[S](=O)O + [O]CCF,359
C-O,[O]S(=O)(=O)O + [CH2]CF,380
C-C,[CH2]OS(=O)(=O)O + [CH2]F,392
O-S,O=[S](=O)OCCF + [OH],394
C-H,O=S(=O)(O)OC[CH]F + [H],421
C-H,O=S(=O)(O)O[CH]CF + [H],422
O-H,[O]S(=O)(=O)OCCF + [H],462
C-F,[CH2]COS(=O)(=O)O + [F],473

CN(C)CSCC(N)=O:

bond,radicals formed,enthalpy of homolysis (kJ/mol)
C-S,[CH2]N(C)C + NC(=O)C[S],286
C-S,CN(C)C[S] + [CH2]C(N)=O,299
C-N,C[N]C + [CH2]SCC(N)=O,314
C-N,[CH3] + C[N]CSCC(N)=O,334
C-C,[CH2]SCN(C)C + N[C]=O,340
C-H,CN(C)CS[CH]C(N)=O + [H],377
C-H,CN(C)[CH]SCC(N)=O + [H],378
C-H,[CH2]N(C)CSCC(N)=O + [H],388
C-N,CN(C)CSC[C]=O + [NH2],421
N-H,CN(C)CSCC([NH])=O + [H],475

COCC(O)(C#N)CCN:

bond,radicals formed,enthalpy of homolysis (kJ/mol)
C-C,[CH2]OC + N#C[C](O)CCN,305
C-C,COC[C](O)C#N + [CH2]CN,343
C-O,[CH3] + N#CC(O)(C[O])CCN,350
C-O,C[O] + [CH2]C(O)(C#N)CCN,363
C-C,[CH2]C(O)(C#N)COC + [CH2]N,366
C-N,[CH2]CC(O)(C#N)COC + [NH2],368
C-O,COC[C](C#N)CCN + [OH],373
C-H,COCC(O)(C#N)C[CH]N + [H],389
C-H,CO[CH]C(O)(C#N)CCN + [H],403
C-H,[CH2]OCC(O)(C#N)CCN + [H],404
N-H,COCC(O)(C#N)CC[NH] + [H],418
C-H,COCC(O)(C#N)[CH]CN + [H],427
O-H,COCC([O])(C#N)CCN + [H],461
C-C,COC[C](O)CCN + [C]#N,468

COC(=O)c1c[nH]c(C(C)=O)n1:

bond,radicals formed,enthalpy of homolysis (kJ/mol)
C-O,[CH3] + CC(=O)c1nc(C([O])=O)c[nH]1,369
C-C,COC(=O)c1c[nH]c([C]=O)n1 + [CH3],381
C-H,[CH2]C(=O)c1nc(C(=O)OC)c[nH]1 + [H],400
C-H,[CH2]OC(=O)c1c[nH]c(C(C)=O)n1 + [H],415
C-O,C[O] + CC(=O)c1nc([C]=O)c[nH]1,421
N-H,COC(=O)C1=C[N]C(C(C)=O)=N1 + [H],440
C-C,COC(=O)c1c[nH][c]n1 + C[C]=O,447
C-C,CO[C]=O + CC(=O)c1n[c]c[nH]1,468
C-H,COC(=O)c1[c][nH]c(C(C)=O)n1 + [H],509